Calculated reaction thermochemistry (gas phase, 298.15 K, ±0.8 kcal/mol):

reaction	type	ΔH (kcal/mol)	Gibbs energy of reaction (kcal/mol)
ON=Cc1cc(Cl)[nH]n1 + Cl (hydrogen chloride) -> ON=Cc1cc[nH]n1 + ClCl (chlorine)	reverse of the chlorination of the aromatic ring	26.0	25.6
O=[N+]([O-])c1c[nH]nc1C=NO + O (water) -> ON=Cc1cc[nH]n1 + O[N+](=O)[O-] (nitric acid)	reverse of the nitration of the aromatic ring with nitric acid	23.0	21.9
O=[N+]([O-])c1c(C=NO)ccc(O)c1CCCC1CCNC1 + O (water) -> ON=Cc1ccc(O)c(CCCC2CCNC2)c1 + O[N+](=O)[O-] (nitric acid)	reverse of the nitration of the aromatic ring with nitric acid	24.9	23.1
ON=Cc1ccc(O)c(CCC(Cl)C2CCNC2)c1 + Cl (hydrogen chloride) -> ON=Cc1ccc(O)c(CCCC2CCNC2)c1 + ClCl (chlorine)	reverse of the chlorination of a saturated carbon	34.2	32.4
ON=Cc1[nH]ccc1Cl + Cl (hydrogen chloride) -> ON=Cc1ccc[nH]1 + ClCl (chlorine)	reverse of the chlorination of the aromatic ring	27.5	27.1
O=[N+]([O-])c1c[nH]c(C=NO)c1 + O (water) -> ON=Cc1ccc[nH]1 + O[N+](=O)[O-] (nitric acid)	reverse of the nitration of the aromatic ring with nitric acid	29.9	28.6
ON=Cc1cc(C(=NO)OC(F)(F)F)ccc1Cl + Cl (hydrogen chloride) -> ON=Cc1cccc(C(=NO)OC(F)(F)F)c1 + ClCl (chlorine)	reverse of the chlorination of the aromatic ring	27.6	27.1
O=[N+]([O-])c1ccc(C=NO)cc1C(=NO)OC(F)(F)F + O (water) -> ON=Cc1cccc(C(=NO)OC(F)(F)F)c1 + O[N+](=O)[O-] (nitric acid)	reverse of the nitration of the aromatic ring with nitric acid	24.2	22.5
ON=Cc1cccc(C(F)(F)Cl)c1 + Cl (hydrogen chloride) -> ON=Cc1cccc(C(F)F)c1 + ClCl (chlorine)	reverse of the chlorination of a saturated carbon	29.8	28.8
ON=Cc1ccc(Cl)c(C(F)F)c1 + Cl (hydrogen chloride) -> ON=Cc1cccc(C(F)F)c1 + ClCl (chlorine)	reverse of the chlorination of the aromatic ring	28.2	27.6
O=[N+]([O-])c1ccc(O)cc1C=NO + O (water) -> ON=Cc1cccc(O)c1 + O[N+](=O)[O-] (nitric acid)	reverse of the nitration of the aromatic ring with nitric acid	26.4	24.7
ON=Cc1cccc(O)c1Cl + Cl (hydrogen chloride) -> ON=Cc1cccc(O)c1 + ClCl (chlorine)	reverse of the chlorination of the aromatic ring	28.8	28.2